**Calculated conformers of CC#C[C@@H]1CC[C@H](CC(=O)O)C1=O (gas phase, atoms numbered as in the SMILES, hydrogens last, ±0.4 kJ/mol)**

| conformer | shape | relative energy (kJ/mol) |
| --- | --- | --- |
| 1 | C6-C7-C8-C9 72°; C7-C8-C9-O10 10°; C8-C9-O11-H25 -178° | 0.0 |
| 2 | C6-C7-C8-C9 73°; C7-C8-C9-O10 10°; C8-C9-O11-H25 -178° | 4.8 |
| 3 | C6-C7-C8-C9 65°; C7-C8-C9-O10 -119°; C8-C9-O11-H25 180° | 4.8 |
| 4 | C6-C7-C8-C9 -62°; C7-C8-C9-O10 -2°; C8-C9-O11-H25 179° | 5.2 |
| 5 | C6-C7-C8-C9 -59°; C7-C8-C9-O10 -4°; C8-C9-O11-H25 178° | 5.3 |